Distorted molecules, calculated positions (Å) and forces (meV/Å, ±9). Atoms in the order of the SMILES, hydrogens last

## O=C(Cc1ccc(C(F)(F)F)cc1)NCF

Energy above the relaxed shape: 384 meV

{"atoms": ["O", "C", "C", "C", "C", "C", "C", "C", "F", "F", "F", "C", "C", "N", "C", "F", "H", "H", "H", "H", "H", "H", "H", "H", "H"],
 "positions": [[-2.202, 1.161, -3.003], [-1.522, 0.957, -2.022], [-1.985, -0.003, -0.933], [-0.954, -0.416, 0.078], [-0.845, 0.087, 1.319], [0.05, -0.208, 2.273], [0.999, -1.161, 1.928], [2.019, -1.611, 2.931], [2.211, -0.706, 3.894], [1.648, -2.75, 3.532], [3.205, -1.846, 2.359], [0.982, -1.746, 0.665], [0.009, -1.373, -0.252], [-0.335, 1.604, -1.794], [0.247, 2.431, -2.785], [1.085, 1.697, -3.612], [-2.828, 0.484, -0.442], [-2.385, -0.869, -1.457], [-1.659, 0.903, 1.613], [0.067, 0.243, 3.253], [1.724, -2.486, 0.402], [-0.003, -1.826, -1.234], [0.232, 1.304, -1.02], [0.857, 3.201, -2.319], [-0.542, 2.852, -3.399]],
 "forces": [[2.0, -14.0, 14.0], [-3.0, 21.0, -7.0], [-17.0, 96.0, 209.0], [647.0, -1416.0, -1825.0], [-4672.0, 4638.0, 1578.0], [1913.0, -1161.0, 897.0], [350.0, -208.0, 236.0], [42.0, -84.0, -74.0], [-10.0, 30.0, 16.0], [-9.0, 9.0, 10.0], [27.0, 5.0, 8.0], [-7.0, 1.0, 8.0], [88.0, -246.0, -365.0], [33.0, 8.0, -2.0], [13.0, 22.0, 21.0], [-7.0, 5.0, 4.0], [4.0, 7.0, 14.0], [25.0, -17.0, 18.0], [1704.0, -1702.0, -619.0], [-152.0, 81.0, -104.0], [-3.0, 7.0, 1.0], [47.0, -52.0, -23.0], [-5.0, 3.0, -6.0], [-16.0, -24.0, -10.0], [4.0, -9.0, -1.0]]}

## C=C[C@H](Cc1ccccc1)O/C=C/CCl

Energy above the relaxed shape: 2415 meV

{"atoms": ["C", "C", "C", "C", "C", "C", "C", "C", "C", "C", "O", "C", "C", "C", "Cl", "H", "H", "H", "H", "H", "H", "H", "H", "H", "H", "H", "H", "H", "H", "H"],
 "positions": [[2.294, -0.88, 1.248], [1.233, -0.528, 0.499], [0.213, 0.376, 0.622], [0.198, 1.532, -0.348], [-0.009, 1.039, -1.764], [1.159, 0.964, -2.586], [1.024, 0.527, -3.872], [-0.243, 0.225, -4.412], [-1.322, 0.239, -3.568], [-1.181, 0.696, -2.198], [0.143, 0.945, 1.895], [-0.352, 0.292, 2.876], [-0.82, -1.008, 2.923], [-1.404, -1.687, 4.197], [-3.177, -1.974, 3.955], [3.013, -1.527, 1.043], [2.29, -0.296, 2.271], [1.213, -1.178, -0.541], [-0.777, -0.193, 0.59], [1.188, 2.085, -0.255], [-0.497, 2.276, -0.13], [2.077, 1.271, -2.276], [1.869, 0.493, -4.585], [-0.393, -0.19, -5.423], [-2.412, -0.077, -3.969], [-2.072, 0.786, -1.598], [-0.423, 0.846, 3.87], [-0.721, -1.67, 2.088], [-1.264, -0.933, 4.976], [-1.002, -2.645, 4.414]],
 "forces": [[-4520.0, 5481.0, 3629.0], [4970.0, -6119.0, -4282.0], [-5238.0, 1470.0, 1116.0], [2567.0, -182.0, -1108.0], [5178.0, 1605.0, 1826.0], [-3067.0, -852.0, -944.0], [348.0, 156.0, -1833.0], [-279.0, -1129.0, -1.0], [-2964.0, -75.0, 359.0], [-3943.0, -1638.0, -3411.0], [1546.0, 2789.0, -349.0], [-2247.0, -3215.0, 4374.0], [392.0, 304.0, 797.0], [106.0, 2734.0, -1844.0], [208.0, 57.0, 194.0], [2744.0, -2771.0, -1069.0], [602.0, -1416.0, -1866.0], [-265.0, 1849.0, 2348.0], [893.0, 521.0, -766.0], [-942.0, -853.0, -201.0], [-1607.0, 791.0, 797.0], [2326.0, 743.0, 1235.0], [-329.0, 24.0, 755.0], [401.0, 539.0, 547.0], [2730.0, 811.0, 1023.0], [-72.0, -84.0, 198.0], [245.0, -297.0, -1619.0], [-13.0, -119.0, -457.0], [-285.0, -616.0, 360.0], [512.0, -505.0, 191.0]]}

## N#CC[C@H](C(N)=O)c1ccccc1

Energy above the relaxed shape: 640 meV

{"atoms": ["N", "C", "C", "C", "C", "N", "O", "C", "C", "C", "C", "C", "C", "H", "H", "H", "H", "H", "H", "H", "H", "H", "H"],
 "positions": [[2.773, -1.441, 2.034], [1.891, -1.752, 1.32], [0.838, -2.144, 0.453], [-0.396, -1.144, 0.592], [-1.553, -1.681, -0.234], [-2.635, -0.794, -0.25], [-1.59, -2.774, -0.698], [0.057, 0.278, 0.085], [0.227, 1.271, 1.021], [0.624, 2.558, 0.592], [0.84, 2.785, -0.72], [0.663, 1.798, -1.621], [0.265, 0.514, -1.224], [1.14, -2.162, -0.581], [0.477, -3.164, 0.676], [-0.627, -1.065, 1.606], [-2.536, 0.142, -0.062], [-3.36, -1.095, -0.835], [0.073, 1.054, 2.112], [0.764, 3.331, 1.372], [1.168, 3.809, -1.056], [0.841, 2.017, -2.703], [0.118, -0.235, -1.962]],
 "forces": [[-1664.0, -494.0, -1251.0], [2686.0, 691.0, 1898.0], [-2507.0, -155.0, -287.0], [2563.0, 395.0, -2638.0], [-920.0, 2631.0, 1734.0], [1320.0, -3172.0, -149.0], [-58.0, -1496.0, -948.0], [-1143.0, -2431.0, 2390.0], [227.0, 1176.0, 1252.0], [-401.0, -632.0, 3195.0], [911.0, 3104.0, -769.0], [-33.0, -1379.0, -2721.0], [543.0, 1496.0, -1611.0], [308.0, 82.0, -308.0], [256.0, 433.0, 69.0], [-713.0, 62.0, 1556.0], [398.0, 2212.0, 416.0], [-1144.0, -138.0, -722.0], [162.0, 303.0, -1257.0], [-74.0, -467.0, -766.0], [-408.0, -1262.0, 346.0], [-211.0, -351.0, 1072.0], [-98.0, -606.0, -500.0]]}

## O=[N+]([O-])CCOc1ccccc1

Energy above the relaxed shape: 4727 meV

{"atoms": ["O", "N", "O", "C", "C", "O", "C", "C", "C", "C", "C", "C", "H", "H", "H", "H", "H", "H", "H", "H", "H"],
 "positions": [[-0.419, 2.61, -3.367], [-0.273, 1.404, -3.03], [0.599, 0.663, -3.357], [-1.507, 0.694, -2.514], [-1.001, -0.094, -1.418], [-0.453, 0.64, -0.442], [0.111, 0.049, 0.669], [0.047, -1.305, 0.718], [0.77, -1.769, 1.991], [1.475, -1.112, 2.987], [1.396, 0.36, 2.673], [0.71, 0.861, 1.639], [-2.074, 1.586, -2.078], [-2.019, 0.331, -3.167], [-1.881, -0.724, -0.852], [-0.23, -0.987, -1.74], [-0.319, -1.888, 0.182], [0.624, -2.943, 2.281], [1.836, -1.433, 3.918], [1.949, 1.108, 3.393], [0.887, 1.913, 1.508]],
 "forces": [[768.0, -1733.0, 1019.0], [-2949.0, 1805.0, -2568.0], [2248.0, -405.0, -241.0], [5069.0, 8246.0, 8850.0], [-1058.0, -7459.0, 2008.0], [1397.0, 3402.0, 1475.0], [-1381.0, -489.0, -2507.0], [8653.0, 8366.0, 13373.0], [-1390.0, -4830.0, 146.0], [-2400.0, 4479.0, -3949.0], [2373.0, -1328.0, 4019.0], [616.0, 965.0, -818.0], [432.0, -1314.0, -461.0], [-5170.0, -4655.0, -7781.0], [1398.0, 1168.0, -1786.0], [-1752.0, 2188.0, 268.0], [-5739.0, -8980.0, -8387.0], [333.0, 2665.0, -1223.0], [454.0, -845.0, 639.0], [-1197.0, -1521.0, -1551.0], [-705.0, 276.0, -525.0]]}

## O[C@H](CCF)[C@H](O)c1ccccc1

Energy above the relaxed shape: 1403 meV

{"atoms": ["O", "C", "C", "C", "F", "C", "O", "C", "C", "C", "C", "C", "C", "H", "H", "H", "H", "H", "H", "H", "H", "H", "H", "H", "H", "H"],
 "positions": [[-1.53, -2.456, 0.926], [-0.896, -1.22, 0.911], [-1.971, -0.199, 0.722], [-2.953, -0.402, -0.373], [-2.282, -0.143, -1.56], [0.13, -1.244, -0.221], [0.97, -2.303, 0.092], [0.961, 0.025, -0.249], [2.02, 0.303, 0.663], [2.592, 1.617, 0.69], [2.403, 2.521, -0.285], [1.396, 2.166, -1.26], [0.61, 1.036, -1.194], [-0.781, -3.181, 0.919], [-0.349, -1.009, 1.907], [-1.555, 0.829, 0.636], [-2.573, -0.151, 1.747], [-3.319, -1.424, -0.379], [-3.751, 0.31, -0.306], [-0.26, -1.439, -1.146], [1.681, -2.47, -0.645], [2.109, -0.372, 1.579], [3.365, 1.705, 1.501], [2.965, 3.444, -0.322], [1.274, 2.925, -2.045], [-0.019, 0.783, -2.021]],
 "forces": [[1683.0, -3107.0, 421.0], [918.0, 191.0, 347.0], [-1252.0, 1888.0, 3157.0], [542.0, -408.0, 27.0], [-120.0, -142.0, -708.0], [2168.0, 1650.0, 2146.0], [2951.0, -2401.0, -1194.0], [172.0, 1329.0, 94.0], [-2211.0, 170.0, 904.0], [1906.0, -3011.0, 2362.0], [-1782.0, -268.0, -1717.0], [996.0, 2217.0, 231.0], [1980.0, -904.0, 319.0], [-2142.0, 2223.0, -23.0], [-584.0, -279.0, -1467.0], [-42.0, -689.0, -12.0], [1028.0, -237.0, -2030.0], [-116.0, -15.0, -214.0], [-505.0, 262.0, 62.0], [-1675.0, -51.0, -2240.0], [-2266.0, 739.0, 2121.0], [366.0, 824.0, -1601.0], [-844.0, 483.0, -914.0], [-199.0, 22.0, -156.0], [-288.0, -596.0, 138.0], [-683.0, 111.0, -56.0]]}

## CN(/C=C/Cc1ccccc1)CCC#N

Energy above the relaxed shape: 2479 meV

{"atoms": ["C", "N", "C", "C", "C", "C", "C", "C", "C", "C", "C", "C", "C", "C", "N", "H", "H", "H", "H", "H", "H", "H", "H", "H", "H", "H", "H", "H", "H", "H", "H"],
 "positions": [[-0.196, -2.721, -1.443], [0.633, -2.57, -0.29], [1.128, -1.345, 0.091], [1.101, -0.301, -0.722], [1.774, 0.997, -0.351], [0.67, 2.199, -0.291], [0.771, 3.181, -1.19], [-0.054, 4.253, -1.083], [-1.094, 4.257, -0.132], [-1.266, 3.251, 0.706], [-0.238, 2.178, 0.662], [0.113, -3.418, 0.788], [-1.242, -3.047, 1.35], [-1.291, -1.715, 2.107], [-1.185, -0.706, 2.774], [-0.483, -3.802, -1.669], [0.422, -2.455, -2.323], [-1.084, -2.06, -1.402], [1.544, -1.308, 0.912], [0.619, -0.264, -1.709], [2.182, 0.854, 0.671], [2.466, 1.254, -1.083], [1.682, 3.213, -1.838], [-0.001, 5.12, -1.738], [-1.806, 5.096, -0.212], [-1.973, 3.16, 1.417], [-0.375, 1.238, 1.353], [0.771, -3.413, 1.663], [0.0, -4.513, 0.488], [-1.577, -3.753, 2.092], [-1.957, -2.881, 0.606]],
 "forces": [[284.0, -187.0, -1853.0], [-980.0, -2985.0, 1532.0], [-4145.0, -405.0, -8546.0], [206.0, 1815.0, -840.0], [-3389.0, 311.0, 1958.0], [3959.0, -4513.0, 133.0], [2222.0, 2313.0, -2092.0], [-1093.0, 1231.0, -401.0], [-544.0, 2793.0, -2270.0], [4166.0, -3861.0, -109.0], [-4674.0, -606.0, 3236.0], [570.0, -951.0, 625.0], [-43.0, 2360.0, 1712.0], [1364.0, 3202.0, 2416.0], [-659.0, -4399.0, -2989.0], [271.0, 1397.0, 881.0], [-537.0, 225.0, 263.0], [187.0, -358.0, -238.0], [4036.0, 261.0, 8095.0], [112.0, -474.0, 563.0], [212.0, 455.0, -726.0], [1587.0, 552.0, -987.0], [-1133.0, -49.0, 243.0], [236.0, -302.0, 36.0], [417.0, -482.0, 380.0], [-2402.0, 14.0, 2062.0], [412.0, 2086.0, -1262.0], [374.0, 35.0, -414.0], [419.0, 1471.0, -65.0], [-189.0, -527.0, -82.0], [-1247.0, -419.0, -1261.0]]}

## N#Cc1ccc(/C=C/C=C\S)cc1

Energy above the relaxed shape: 6421 meV

{"atoms": ["N", "C", "C", "C", "C", "C", "C", "C", "C", "C", "S", "C", "C", "H", "H", "H", "H", "H", "H", "H", "H", "H"],
 "positions": [[5.588, -1.943, 0.764], [4.638, -1.473, 0.358], [3.289, -1.073, 0.236], [3.263, 0.299, -0.45], [1.815, 0.851, -0.733], [0.711, 0.147, -0.254], [-0.52, 0.85, -0.551], [-1.602, 0.406, -0.129], [-3.047, 1.035, -0.383], [-4.172, 0.712, 0.062], [-4.328, -0.444, 1.295], [0.795, -0.875, 0.381], [2.054, -1.339, 0.6], [4.079, 0.782, -0.927], [1.756, 1.844, -1.487], [-0.523, 1.647, -1.15], [-1.798, -0.346, 0.653], [-2.922, 2.025, -1.01], [-5.092, 1.399, -0.116], [-5.762, -0.564, 1.343], [0.01, -1.484, 0.847], [2.151, -2.522, 1.266]],
 "forces": [[3206.0, -1033.0, 560.0], [-3430.0, -729.0, 795.0], [1842.0, 7992.0, -4122.0], [-5844.0, -927.0, -491.0], [6408.0, 922.0, -1451.0], [-1404.0, 12165.0, -6955.0], [3615.0, -1301.0, -132.0], [-10272.0, -1456.0, 3369.0], [8655.0, 3784.0, -4063.0], [-6407.0, 977.0, 1515.0], [-2456.0, -1646.0, 1324.0], [903.0, -10194.0, 6697.0], [618.0, -9456.0, 4936.0], [708.0, 257.0, -36.0], [-45.0, -2891.0, 2475.0], [332.0, 2971.0, -2370.0], [1079.0, -210.0, -676.0], [-599.0, -2067.0, 994.0], [1704.0, -1422.0, 121.0], [2120.0, 205.0, -221.0], [98.0, 648.0, -493.0], [-832.0, 3411.0, -1777.0]]}